Reaction energies (calculated, gas phase, 298.15 K, from a machine-learned potential, ±3 kJ/mol)

reaction,ΔH (kJ/mol),Gibbs energy of reaction (kJ/mol)
COC(=O)CC=NCN + methane (C) = CC=NCN + methyl acetate (COC(C)=O),4,-7